Acidities, calculated (gas phase, 298.15 K, ±0.02 eV):

O=C1NC(=O)C(C2CO2)C1OC(F)(F)F:

ion formed: atom; deprotonation enthalpy (eV)
O=C1[N-]C(=O)C(C2CO2)C1OC(F)(F)F: N; 14.297
O=C1NC(=O)C(OC(F)(F)F)[C-]1C1CO1: C; 14.588
O=C1NC(=O)C(C2CO2)[C-]1OC(F)(F)F: C; 14.944

O=C1NC(=O)C(CCl)C1CF:

O=C1[N-]C(=O)C(CCl)C1CF: N; 14.443
O=C1NC(=O)C(CCl)[C-]1CF: C; 14.962

O=C1NC(=O)C(CCl)C1O:

O=C1[N-]C(=O)C(CCl)C1O: N; 14.373
O=C1NC(=O)C(CCl)C1[O-]: O; 15.194
O=C1NC(=O)C(CCl)[C-]1O: C; 15.436